# Conformers, calculated (gas phase, atoms numbered as in the SMILES, hydrogens last, ±0.1 kcal/mol)

## C#CCC/C(=N/O)[C@@H]1CO1

conformer	shape	relative energy (kcal/mol)
1	C2-C3-C4-C5 179°; C3-C4-C5-N6 -104°; C5-N6-O7-H16 -179°; C4-C5-C8-C9 59°	0.00
2	C2-C3-C4-C5 61°; C3-C4-C5-N6 -113°; C5-N6-O7-H16 -178°; C4-C5-C8-C9 71°	0.30
3	C2-C3-C4-C5 -55°; C3-C4-C5-N6 117°; C5-N6-O7-H16 -179°; C4-C5-C8-C9 70°	0.39
4	C2-C3-C4-C5 -177°; C3-C4-C5-N6 107°; C5-N6-O7-H16 -178°; C4-C5-C8-C9 75°	1.02
5	C2-C3-C4-C5 -58°; C3-C4-C5-N6 -84°; C5-N6-O7-H16 -179°; C4-C5-C8-C9 75°	1.75

## C#CCC/C(=N\O)OC(C)=O

conformer	shape	relative energy (kcal/mol)
1	C2-C3-C4-C5 -178°; C3-C4-C5-N6 70°; C5-N6-O7-H17 178°; C4-C5-O8-C9 67°; C5-O8-C9-C10 -178°	0.00
2	C2-C3-C4-C5 177°; C3-C4-C5-N6 83°; C5-N6-O7-H17 178°; C4-C5-O8-C9 -75°; C5-O8-C9-C10 178°	0.33
3	C2-C3-C4-C5 63°; C3-C4-C5-N6 78°; C5-N6-O7-H17 178°; C4-C5-O8-C9 -68°; C5-O8-C9-C10 176°	0.35

## C#CCC/C(=N/O)c1ccc([N+](=O)[O-])cc1

conformer	shape	relative energy (kcal/mol)
1	C2-C3-C4-C5 59°; C3-C4-C5-N6 -121°; C5-N6-O7-H22 179°; C4-C5-C8-C9 -121°; C10-C11-N12-O13 0°	0.00
2	C2-C3-C4-C5 -57°; C3-C4-C5-N6 123°; C5-N6-O7-H22 -179°; C4-C5-C8-C9 121°; C10-C11-N12-O13 178°	0.01
3	C2-C3-C4-C5 -179°; C3-C4-C5-N6 -115°; C5-N6-O7-H22 177°; C4-C5-C8-C9 -127°; C10-C11-N12-O13 -178°	0.29
4	C2-C3-C4-C5 67°; C3-C4-C5-N6 103°; C5-N6-O7-H22 -177°; C4-C5-C8-C9 127°; C10-C11-N12-O13 1°	0.63
5	C2-C3-C4-C5 -64°; C3-C4-C5-N6 -52°; C5-N6-O7-H22 -175°; C4-C5-C8-C9 130°; C10-C11-N12-O13 179°	1.01